Reaction enthalpies from bond strengths (calculated, isolated molecules, 298.15 K, bond dissociation enthalpies in kcal/mol, from a machine-learned potential, ±0.6 kcal/mol)

CCc1cc(C(N)=O)[nH]n1 + C → CC(C)c1cc(C(N)=O)[nH]n1 + [H][H]: ΔH 11.1 kcal/mol
  broken: C-H in CCc1cc(C(N)=O)[nH]n1 89.2, C-H in C 104.7
  formed: C-C in CC(C)c1cc(C(N)=O)[nH]n1 78.7, H-H in [H][H] 104.1

Cc1ccc(C(Cc2ccc(N)cc2)N=O)cc1 + OO → Nc1ccc(CC(O)N=O)cc1 + Cc1ccc(O)cc1: ΔH -58.0 kcal/mol
  broken: C-C in Cc1ccc(C(Cc2ccc(N)cc2)N=O)cc1 73.2, O-O in OO 50.1
  formed: C-O in Nc1ccc(CC(O)N=O)cc1 70.1, C-O in Cc1ccc(O)cc1 111.2

CO[SiH2]CCl + ClCl → Cl + CO[SiH2]C(Cl)Cl: ΔH -26.2 kcal/mol
  broken: H-C in CO[SiH2]CCl 94.4, Cl-Cl in ClCl 57.8
  formed: H-Cl in Cl 103.0, C-Cl in CO[SiH2]C(Cl)Cl 75.4

O=[N+]([O-])c1ccc(C(CCCl)=NO)cc1 + C → CCC(=NO)c1ccc([N+](=O)[O-])cc1 + CCl: ΔH 3.7 kcal/mol
  broken: C-C in O=[N+]([O-])c1ccc(C(CCCl)=NO)cc1 75.4, C-H in C 104.7
  formed: C-C in CCC(=NO)c1ccc([N+](=O)[O-])cc1 77.3, C-H in CCl 99.1